## Conformers, calculated (gas phase, atoms numbered as in the SMILES, hydrogens last, from a machine-learned potential, ±0.4 kJ/mol)

### CO[C@@H]1C[C@@H](C(F)(F)F)C(=O)O1

conformer: shape | ΔE (kJ/mol)
1: C1-O2-C3-C4 -179°; C4-C5-C6-F7 -176° | 0.00
2: C1-O2-C3-C4 -175°; C4-C5-C6-F7 -63° | 5.79
3: C1-O2-C3-C4 56°; C4-C5-C6-F7 -176° | 14.90
4: C1-O2-C3-C4 -87°; C4-C5-C6-F7 -57° | 15.96
5: C1-O2-C3-C4 61°; C4-C5-C6-F7 177° | 18.72

### CO[C@@H]1C[C@H](C(F)(F)F)C(=O)O1

1: C1-O2-C3-C4 -178°; C4-C5-C6-F7 178° | 0.00
2: C1-O2-C3-C4 -175°; C4-C5-C6-F7 176° | 0.64
3: C1-O2-C3-C4 64°; C4-C5-C6-F7 176° | 11.07
4: C1-O2-C3-C4 -84°; C4-C5-C6-F7 60° | 16.24
5: C1-O2-C3-C4 -79°; C4-C5-C6-F7 -62° | 18.59

### O[C@@H](/C=C/c1ccc(F)cc1)c1ccc(Cl)cc1

1: H19-O1-C2-C3 51°; O1-C2-C3-C4 -118°; C3-C4-C5-C6 -174°; O1-C2-C12-C13 171° | 0.00
2: H19-O1-C2-C3 49°; O1-C2-C3-C4 -119°; C3-C4-C5-C6 13°; O1-C2-C12-C13 159° | 0.36
3: H19-O1-C2-C3 -172°; O1-C2-C3-C4 2°; C3-C4-C5-C6 166°; O1-C2-C12-C13 124° | 1.67
4: H19-O1-C2-C3 -172°; O1-C2-C3-C4 4°; C3-C4-C5-C6 171°; O1-C2-C12-C13 125° | 1.70